# Reaction energies, computed (gas phase, 298.15 K, ±3 kJ/mol)

reaction,reaction enthalpy (kJ/mol),ΔG (kJ/mol)
CN(C)c1cnc([N+](=O)[O-])c(F)c1 + water (O) ⇌ CN(C)c1cncc(F)c1 + nitric acid (O[N+](=O)[O-]),103.6,99.3
CN(C)c1cncc(F)c1Cl + hydrogen chloride (Cl) ⇌ CN(C)c1cncc(F)c1 + chlorine (ClCl),102.4,97.4
COc1ccc(C(O)CO)cc1 ⇌ (4-methoxyphenyl)oxirane (COc1ccc(C2CO2)cc1) + water (O),92.1,48.1
COc1ccc(C2CO2)c([N+](=O)[O-])c1 + water (O) ⇌ (4-methoxyphenyl)oxirane (COc1ccc(C2CO2)cc1) + nitric acid (O[N+](=O)[O-]),120.0,112.8
Cc1ccc(N)c(F)c1N + O=CNc1ccncc1 ⇌ Nc1ccc(C(=O)Nc2ccncc2)c(N)c1F + methane (C),-53.9,-40.5
Nc1ccc(C(=O)O)c(N)c1F + Nc1ccncc1 ⇌ Nc1ccc(C(=O)Nc2ccncc2)c(N)c1F + water (O),3.8,12.0
O=[N+]([O-])c1ccc(OC=NO)cc1 + water (O) ⇌ ON=COc1ccccc1 + nitric acid (O[N+](=O)[O-]),121.5,115.7
ON=COc1ccc(Cl)cc1 + hydrogen chloride (Cl) ⇌ ON=COc1ccccc1 + chlorine (ClCl),116.1,114.2
CC(C)c1cc(C(=O)CCl)n[nH]1 + hydrogen chloride (Cl) ⇌ CC(=O)c1cc(C(C)C)[nH]n1 + chlorine (ClCl),103.1,99.3
COc1cc(Cl)cc(C(=O)NC[N+](=O)[O-])c1 + hydrogen chloride (Cl) ⇌ COc1cccc(C(=O)NC[N+](=O)[O-])c1 + chlorine (ClCl),119.9,117.6
COc1cc(C(=O)NC[N+](=O)[O-])ccc1[N+](=O)[O-] + water (O) ⇌ COc1cccc(C(=O)NC[N+](=O)[O-])c1 + nitric acid (O[N+](=O)[O-]),97.3,91.6
ClC1CC2NCCC2N1 + hydrogen chloride (Cl) ⇌ C1CC2NCCC2N1 + chlorine (ClCl),152.6,152.1
ClC12CCNC1CCN2 + hydrogen chloride (Cl) ⇌ C1CC2NCCC2N1 + chlorine (ClCl),150.0,148.7
NCC(O)=CC(O)(O)CS ⇌ NCC(O)=CC(=O)CS + water (O),-7.6,-58.2
NCC(O)C(Br)C(=O)CS ⇌ NCC(O)=CC(=O)CS + hydrogen bromide (Br),-2.2,-46.1
COC(=O)C1CCC(=NO)C(S)C1 + water (O) ⇌ COC(=O)C1CCC(=O)C(S)C1 + hydroxylamine (NO),49.2,41.8
COC(=O)C1CCC(O)(O)C(S)C1 ⇌ COC(=O)C1CCC(=O)C(S)C1 + water (O),43.3,-8.4
CCC(N)CCO + hydrogen bromide (Br) ⇌ CCC(Br)CCO + ammonia (N),-15.1,-19.5
CCC(C)Br + ethanol (CCO) ⇌ CCC(Br)CCO + methane (C),-12.9,-3.7
N#Cc1ccc(C2COOC2Cl)cc1 + hydrogen chloride (Cl) ⇌ N#Cc1ccc(C2COOC2)cc1 + chlorine (ClCl),121.7,119.0
N#Cc1ccc(C2(Cl)COOC2)cc1 + hydrogen chloride (Cl) ⇌ N#Cc1ccc(C2COOC2)cc1 + chlorine (ClCl),113.6,109.1
methylcyclopropane (CC1CC1) + CS(=O)C=O ⇌ CS(=O)C(=O)C1CC1 + methane (C),-63.8,-54.4
CS(=O)C(=O)C1(Cl)CC1 + hydrogen chloride (Cl) ⇌ CS(=O)C(=O)C1CC1 + chlorine (ClCl),87.0,83.9